Reaction thermochemistry, computed (isolated molecules, 298.15 K, ±1.7 to 3 kJ/mol)

reaction: heat of reaction (kJ/mol); Gibbs energy of reaction (kJ/mol)
- COCNC(=O)C(N)NC(C)=O + methane, C -> ethane, CC + COCNC(=O)C(N)NC=O: 38; 37
- COCNC(=O)C(N)NC(C)=O + chlorine, ClCl -> COC(Cl)NC(=O)C(N)NC(C)=O + hydrogen chloride, Cl: -128; -125
- COCNC(=O)C(N)NC(C)=O + water, O -> CC(=O)NC(N)C(=O)O + COCN: 31; 26
- COCC1COO1 + chlorine, ClCl -> COCC1(Cl)COO1 + hydrogen chloride, Cl: -139; -135
- COCC1COO1 + methane, C -> CC1COO1 + dimethyl ether, COC: 17; 11
- COCC1COO1 + chlorine, ClCl -> COC(Cl)C1COO1 + hydrogen chloride, Cl: -143; -140
- CC(=O)SCS(C)(=O)=O + methane, C -> ethane, CC + CS(=O)(=O)CSC=O: 45; 45
- CC(=O)SCS(C)(=O)=O + chlorine, ClCl -> CC(=O)SCS(=O)(=O)CCl + hydrogen chloride, Cl: -91; -86
- CC(=O)SCS(C)(=O)=O + chlorine, ClCl -> CC(=O)SC(Cl)S(C)(=O)=O + hydrogen chloride, Cl: -90; -88
- CC(=O)SCS(C)(=O)=O + hydrogen peroxide, OO -> CC(=O)S(=O)CS(C)(=O)=O + water, O: -173; -165
- O=C1OC(C2CC2)CC1Br + hydrogen, [H][H] -> CCCC1CC(Br)C(=O)O1: -148; -115
- O=C1OC(C2CC2)CC1Br -> O=C1C=CC(C2CC2)O1 + hydrogen bromide, Br: 46; 1
- O=C1OC(C2CC2)CC1Br + hydrogen chloride, Cl -> O=C1OC(C2CC2)CC1Cl + hydrogen bromide, Br: 11; 10
- O=C1OC(C2CC2)CC1Br + hydrogen, [H][H] -> CC(C)C1CC(Br)C(=O)O1: -159; -125
- O=NCCBr + chlorine, ClCl -> O=NCC(Cl)Br + hydrogen chloride, Cl: -104; -102
- O=NCCBr + ammonia, N -> NCCN=O + hydrogen bromide, Br: 16; 18
- O=NCCBr -> C=CN=O + hydrogen bromide, Br: 55; 13
- O=NCCBr + methane, C -> bromomethane, CBr + CCN=O: 7; 3
- OCc1ccc2c[nH]nc2c1 -> O=Cc1ccc2c[nH]nc2c1 + hydrogen, [H][H]: 56; 21
- OCc1ccc2c[nH]nc2c1 + methane, C -> methanol, CO + Cc1ccc2c[nH]nc2c1: 21; 12
- OCc1ccc2c[nH]nc2c1 + nitric acid, O[N+](=O)[O-] -> O=[N+]([O-])c1cc(CO)cc2n[nH]cc12 + water, O: -131; -125
- OCc1ccc2c[nH]nc2c1 + chlorine, ClCl -> OC(Cl)c1ccc2c[nH]nc2c1 + hydrogen chloride, Cl: -137; -134